**Electron affinities of radicals, computed (isolated molecules, 298.15 K, from a machine-learned potential, ±2 kJ/mol)**

radical	anion	electron affinity (kJ/mol)
[O]c1ccc(-c2ccccc2)o1	[O-]c1ccc(-c2ccccc2)o1	192.7
CO[CH]C(=O)OCC(C)(C)C	CO[CH-]C(=O)OCC(C)(C)C	137.2